Conformers, computed (gas phase, atoms numbered as in the SMILES, hydrogens last, ±0.004 eV):

CC(C)CC(=O)[C@@H](O)c1ccc([N+](=O)[O-])cc1

{"conformer": "1", "shape": "C1-C2-C4-C5 172°; C2-C4-C5-O6 -43°; C4-C5-C7-O8 171°; C5-C7-O8-H28 3°; C5-C7-C9-C10 98°; hydrogen bond O8-H···O6 1.96 Å", "energy_above_the_lowest_ev": 0.000}
{"conformer": "2", "shape": "C1-C2-C4-C5 -169°; C2-C4-C5-O6 20°; C4-C5-C7-O8 -177°; C5-C7-O8-H28 -6°; C5-C7-C9-C10 98°; hydrogen bond O8-H···O6 1.96 Å", "energy_above_the_lowest_ev": 0.015}
{"conformer": "3", "shape": "C1-C2-C4-C5 180°; C2-C4-C5-O6 113°; C4-C5-C7-O8 177°; C5-C7-O8-H28 -1°; C5-C7-C9-C10 -81°; hydrogen bond O8-H···O6 1.94 Å", "energy_above_the_lowest_ev": 0.033}
{"conformer": "4", "shape": "C1-C2-C4-C5 180°; C2-C4-C5-O6 119°; C4-C5-C7-O8 179°; C5-C7-O8-H28 -2°; C5-C7-C9-C10 103°; hydrogen bond O8-H···O6 1.94 Å", "energy_above_the_lowest_ev": 0.035}

CC(=O)OC(=O)CCC(=O)CC#N

{"conformer": "1", "shape": "C1-C2-O4-C5 42°; C2-O4-C5-O6 15°; O4-C5-C7-C8 161°; C5-C7-C8-C9 -61°; C7-C8-C9-O10 -8°", "energy_above_the_lowest_ev": 0.000}
{"conformer": "2", "shape": "C1-C2-O4-C5 150°; C2-O4-C5-O6 -27°; O4-C5-C7-C8 176°; C5-C7-C8-C9 -63°; C7-C8-C9-O10 -33°", "energy_above_the_lowest_ev": 0.005}
{"conformer": "3", "shape": "C1-C2-O4-C5 178°; C2-O4-C5-O6 115°; O4-C5-C7-C8 -178°; C5-C7-C8-C9 65°; C7-C8-C9-O10 31°", "energy_above_the_lowest_ev": 0.018}
{"conformer": "4", "shape": "C1-C2-O4-C5 -33°; C2-O4-C5-O6 -20°; O4-C5-C7-C8 -28°; C5-C7-C8-C9 -55°; C7-C8-C9-O10 -3°", "energy_above_the_lowest_ev": 0.042}
{"conformer": "5", "shape": "C1-C2-O4-C5 167°; C2-O4-C5-O6 155°; O4-C5-C7-C8 -161°; C5-C7-C8-C9 63°; C7-C8-C9-O10 26°", "energy_above_the_lowest_ev": 0.066}

N[C@@]12CCC[C@H]1CCOC2

{"conformer": "1", "shape": "H11-N1-C2-C3 171°; N1 on C2 axial; C3 on C2 equatorial; C5 on C6 equatorial", "energy_above_the_lowest_ev": 0.000}
{"conformer": "2", "shape": "H11-N1-C2-C3 -64°; N1 on C2 axial; C3 on C2 equatorial; C5 on C6 equatorial", "energy_above_the_lowest_ev": 0.035}
{"conformer": "3", "shape": "H11-N1-C2-C3 81°; N1 on C2 axial; C3 on C2 equatorial; C5 on C6 equatorial", "energy_above_the_lowest_ev": 0.143}
{"conformer": "4", "shape": "H11-N1-C2-C3 69°", "energy_above_the_lowest_ev": 0.281}
{"conformer": "5", "shape": "H11-N1-C2-C3 -171°", "energy_above_the_lowest_ev": 0.312}

CN(C)/C=N\C[SiH3]

{"conformer": "1", "shape": "C1-N2-C4-N5 167°; C4-N5-C6-Si7 114°", "energy_above_the_lowest_ev": 0.000}
{"conformer": "2", "shape": "C1-N2-C4-N5 18°; C4-N5-C6-Si7 86°", "energy_above_the_lowest_ev": 0.022}
{"conformer": "3", "shape": "C1-N2-C4-N5 170°; C4-N5-C6-Si7 -139°", "energy_above_the_lowest_ev": 0.024}

19
CN(C)/C=N\C[SiH3] conformer 1, 0.000 eV
C -0.790 -1.196 -2.301
N -0.400 -0.377 -1.165
C -1.468 -0.302 -0.179
C 0.891 -0.661 -0.700
N 1.616 -0.004 0.113
C 1.159 1.255 0.669
Si 0.885 1.085 2.523
H -0.002 -1.193 -3.049
H -1.003 -2.233 -2.012
H -1.687 -0.776 -2.751
H -1.160 0.268 0.689
H -1.769 -1.301 0.159
H -2.332 0.187 -0.625
H 1.348 -1.541 -1.152
H 1.984 1.965 0.564
H 0.294 1.687 0.157
H -0.159 0.078 2.807
H 2.139 0.672 3.175
H 0.451 2.385 3.077

19
CN(C)/C=N\C[SiH3] conformer 2, 0.022 eV
C 0.609 0.991 -1.015
N 1.194 0.184 0.038
C 2.624 0.381 0.189
C 0.509 -0.203 1.174
N -0.724 -0.263 1.496
C -1.842 0.092 0.640
Si -2.312 -1.395 -0.411
H 0.374 2.006 -0.679
H -0.287 0.528 -1.413
H 1.331 1.061 -1.826
H 3.126 0.135 -0.745
H 2.873 1.415 0.453
H 3.007 -0.276 0.966
H 1.198 -0.566 1.932
H -2.691 0.317 1.289
H -1.695 0.973 0.011
H -2.627 -2.549 0.449
H -1.180 -1.747 -1.295
H -3.487 -1.082 -1.254

19
CN(C)/C=N\C[SiH3] conformer 3, 0.024 eV
C -0.830 -0.461 -2.511
N -0.216 -0.052 -1.260
C 0.689 1.073 -1.450
C -1.113 0.026 -0.191
N -0.867 0.176 1.049
C 0.510 0.160 1.527
Si 0.516 -0.825 3.128
H -1.474 -1.320 -2.343
H -1.419 0.343 -2.968
H -0.050 -0.754 -3.211
H 1.098 1.405 -0.503
H 0.173 1.920 -1.919
H 1.510 0.769 -2.097
H -2.159 -0.100 -0.468
H 1.214 -0.271 0.806
H 0.846 1.177 1.749
H -0.344 -0.168 4.129
H 0.023 -2.192 2.875
H 1.895 -0.906 3.658

C=C[C@@H]([SiH3])OC/C=C/c1cccs1

{"conformer": "1", "shape": "C1-C2-C3-Si4 108°; C2-C3-O5-C6 66°; C3-O5-C6-C7 67°; O5-C6-C7-C8 -118°; C7-C8-C9-C10 -179°", "energy_above_the_lowest_ev": 0.000}
{"conformer": "2", "shape": "C1-C2-C3-Si4 -105°; C2-C3-O5-C6 80°; C3-O5-C6-C7 -169°; O5-C6-C7-C8 4°; C7-C8-C9-C10 -180°", "energy_above_the_lowest_ev": 0.022}
{"conformer": "3", "shape": "C1-C2-C3-Si4 107°; C2-C3-O5-C6 69°; C3-O5-C6-C7 176°; O5-C6-C7-C8 124°; C7-C8-C9-C10 -179°", "energy_above_the_lowest_ev": 0.051}
{"conformer": "4", "shape": "C1-C2-C3-Si4 -104°; C2-C3-O5-C6 101°; C3-O5-C6-C7 -62°; O5-C6-C7-C8 119°; C7-C8-C9-C10 -178°", "energy_above_the_lowest_ev": 0.051}
{"conformer": "5", "shape": "C1-C2-C3-Si4 106°; C2-C3-O5-C6 70°; C3-O5-C6-C7 -174°; O5-C6-C7-C8 -119°; C7-C8-C9-C10 -179°", "energy_above_the_lowest_ev": 0.055}

O=[N+]([O-])[C@@H]1C[C@H](Br)CO1

{"conformer": "1", "shape": "O1-N2-C4-C5 -84°", "energy_above_the_lowest_ev": 0.000}
{"conformer": "2", "shape": "O1-N2-C4-C5 109°", "energy_above_the_lowest_ev": 0.024}

15
O=[N+]([O-])[C@@H]1C[C@H](Br)CO1 conformer 1, 0.000 eV
O -2.473 -0.408 -1.652
N -1.254 -0.387 -1.584
O -0.489 -0.007 -2.449
C -0.671 -0.825 -0.244
C -0.696 0.390 0.700
C 0.769 0.491 1.120
Br 1.348 2.302 1.457
C 1.494 -0.140 -0.054
O 0.637 -1.236 -0.390
H -1.298 -1.659 0.054
H -1.369 0.242 1.538
H -1.001 1.287 0.165
H 0.964 -0.059 2.036
H 2.469 -0.545 0.193
H 1.571 0.555 -0.891

15
O=[N+]([O-])[C@@H]1C[C@H](Br)CO1 conformer 2, 0.024 eV
O -1.548 -0.800 1.642
N -1.480 0.304 1.141
O -2.415 1.055 0.910
C -0.100 0.845 0.739
C 0.003 0.874 -0.775
C 0.530 -0.524 -1.097
Br -0.889 -1.698 -1.729
C 1.125 -1.019 0.230
O 0.905 0.028 1.187
H -0.049 1.813 1.227
H 0.754 1.617 -1.041
H -0.931 1.120 -1.270
H 1.255 -0.518 -1.902
H 0.640 -1.929 0.573
H 2.200 -1.169 0.165